# Enthalpies of isomers (calculated, gas phase, 298.15 K)

## C9H15NS2 (±0.5 kcal/mol)

isomer                                 enthalpy above the lowest of these (kcal/mol)
C1CC[C@@H]2S[C@H]3SCN[C@]32CC1         10.2
C1C[C@@H]2N[C@@H]3SCC[C@@H]3[C@H]2CS1  0.0

## C5H5NO2 (±0.18 kcal/mol)

isomer         enthalpy above the lowest of these (kcal/mol)
O/N=C/c1ccoc1  0.1
O/N=C\c1ccoc1  0.0

## C8H12O2S2 (±0.5 kcal/mol)

isomer                                enthalpy above the lowest of these (kcal/mol)
C=C[C@@H](S/C=C/[S@](C)=O)[C@@H]1CO1  69.9
C=C[C@@H](S/C=C/C(C)=O)[S@](C)=O      38.4
CS/C=C/C=C/C=C/S(C)(=O)=O             33.6
CSCOCOCc1cccs1                        18.2
C=C[C@@H](OC(C)=O)S/C=C/SC            16.0
CO[C@@](O)(CSC)c1cccs1                3.1
CC(C)c1ccc(S(C)(=O)=O)s1              1.7
CSC[C@@H](O)[C@H](O)c1cccs1           0.0

## C10H16O2S (±0.2 kcal/mol)

isomer                       enthalpy above the lowest of these (kcal/mol)
C=C[C@@H](OC/C=C\CC(C)=O)SC  0.8
C=C[C@@H](OC/C=C/CC(C)=O)SC  0.0

## C10H19N3O (±0.2 kcal/mol)

isomer                           enthalpy above the lowest of these (kcal/mol)
O=C(N[C@@H]1CCCCN1)[C@@H]1CCNC1  1.8
O=C(N[C@@H]1CCCCN1)[C@H]1CCNC1   0.0

## C7H7F3 (±0.2 kcal/mol)

isomer                       enthalpy above the lowest of these (kcal/mol)
C#C[C@@H]1CC[C@@H]1C(F)(F)F  2.1
C#C[C@@H]1CC[C@H]1C(F)(F)F   0.0

## C7H15N3O2 (±0.5 kcal/mol)

isomer                       enthalpy above the lowest of these (kcal/mol)
CC(=O)CNC(=O)[C@@H](N)N(C)C  31.8
CN(C)CC(=O)N(C)CC(N)=O       27.3
CC(C)CNC(=O)[C@@H](N)C(N)=O  0.0

## C12H15NO3 (±0.3 kcal/mol)

isomer                    enthalpy above the lowest of these (kcal/mol)
O=C(CCc1ccccc1)O/N=C\CCO  1.0
O=C(CCc1ccccc1)O/N=C/CCO  0.0